Vibrations, calculated (isolated molecules, harmonic)

N#C[C@@H]1SCCN(CCO)[C@@H]2[C@@H]1[C@@H](Br)CC[C@H]2F, C12H18BrFN2OS

Harmonic vibrations (cm^-1): 35, 45, 52, 96, 106, 121, 129, 154, 169, 186, 208, 235, 250, 264, 276, 290, 316, 350, 377, 395, 430, 447, 451, 486, 502, 514, 543, 580, 601, 617, 676, 703, 772, 793, 877, 886, 895, 910, 918, 935, 957, 984, 1006, 1012, 1036, 1063, 1080, 1088, 1102, 1110, 1131, 1143, 1158, 1194, 1201, 1208, 1229, 1239, 1248, 1265, 1271, 1284, 1307, 1323, 1343, 1348, 1357, 1362, 1374, 1379, 1384, 1396, 1403, 1413, 1413, 1431, 1442, 1456, 1480, 1487, 1498, 1501, 1506, 2286, 3003, 3022, 3023, 3034, 3045, 3045, 3056, 3057, 3062, 3065, 3069, 3073, 3090, 3093, 3107, 3108, 3120, 3790
Zero-point energy: 779.7 kJ/mol
Entropy at 298.15 K (vibrations below 60 cm^-1 counted as 60): 567.2 J/(mol K)
Rotational constants (GHz): 0.360, 0.279, 0.247

CC(=O)O/C=C/[C@@H]1C[C@@H]1c1ccncc1, C12H13NO2

Harmonic vibrations (cm^-1): 14, 21, 36, 68, 84, 100, 120, 184, 198, 250, 287, 313, 385, 411, 448, 482, 491, 521, 598, 624, 661, 677, 744, 765, 828, 837, 852, 866, 886, 924, 946, 961, 981, 998, 1004, 1009, 1019, 1071, 1072, 1077, 1091, 1111, 1128, 1140, 1192, 1207, 1239, 1244, 1267, 1274, 1279, 1322, 1354, 1402, 1410, 1425, 1443, 1480, 1487, 1497, 1536, 1603, 1649, 1731, 1814, 3067, 3142, 3146, 3158, 3168, 3171, 3172, 3176, 3184, 3193, 3199, 3226, 3238
Zero-point energy: 594.4 kJ/mol
Entropy at 298.15 K (vibrations below 60 cm^-1 counted as 60): 506.1 J/(mol K)
Rotational constants (GHz): 0.980, 0.282, 0.243

CC(=O)O/C=C/[C@@H]1C[C@H]1c1ccncc1, C12H13NO2

Harmonic vibrations (cm^-1): 21, 37, 51, 61, 76, 92, 118, 171, 202, 238, 276, 356, 386, 393, 416, 438, 539, 572, 597, 604, 656, 677, 754, 779, 810, 834, 869, 878, 902, 930, 936, 966, 978, 1002, 1004, 1009, 1024, 1071, 1076, 1080, 1093, 1108, 1116, 1132, 1169, 1217, 1243, 1248, 1264, 1273, 1310, 1326, 1348, 1375, 1411, 1438, 1453, 1480, 1487, 1504, 1537, 1606, 1649, 1726, 1817, 3068, 3143, 3146, 3149, 3169, 3169, 3170, 3171, 3185, 3189, 3191, 3234, 3241
Zero-point energy: 594.8 kJ/mol
Entropy at 298.15 K (vibrations below 60 cm^-1 counted as 60): 508.4 J/(mol K)
Rotational constants (GHz): 2.462, 0.183, 0.179

CC(=O)O/C=C\[C@@H]1C[C@@H]1c1ccncc1, C12H13NO2

Harmonic vibrations (cm^-1): 17, 22, 31, 61, 74, 96, 134, 182, 205, 250, 285, 342, 385, 417, 466, 496, 534, 596, 609, 637, 670, 679, 743, 763, 779, 832, 841, 856, 887, 922, 950, 955, 981, 996, 1004, 1007, 1010, 1064, 1071, 1075, 1090, 1093, 1112, 1134, 1192, 1197, 1237, 1243, 1262, 1266, 1275, 1341, 1354, 1407, 1410, 1442, 1445, 1480, 1488, 1497, 1535, 1603, 1649, 1727, 1817, 3066, 3141, 3145, 3157, 3170, 3172, 3184, 3184, 3193, 3197, 3198, 3238, 3248
Zero-point energy: 595.2 kJ/mol
Entropy at 298.15 K (vibrations below 60 cm^-1 counted as 60): 504.7 J/(mol K)
Rotational constants (GHz): 1.292, 0.257, 0.235

O=C(Cc1ccccc1)OC(=O)CC(F)(F)F, C11H9F3O3

Harmonic vibrations (cm^-1): 17, 33, 39, 59, 78, 91, 116, 131, 203, 252, 262, 328, 346, 351, 400, 412, 472, 510, 525, 540, 575, 586, 628, 655, 682, 717, 751, 771, 808, 851, 865, 879, 930, 939, 949, 983, 994, 1011, 1019, 1050, 1100, 1110, 1141, 1159, 1175, 1203, 1221, 1227, 1237, 1308, 1316, 1320, 1340, 1368, 1428, 1455, 1467, 1490, 1534, 1633, 1654, 1829, 1861, 3081, 3082, 3136, 3140, 3170, 3184, 3192, 3201, 3211
Zero-point energy: 489.2 kJ/mol
Entropy at 298.15 K (vibrations below 60 cm^-1 counted as 60): 523.9 J/(mol K)
Rotational constants (GHz): 0.620, 0.387, 0.280